# Computed reaction energies (isolated molecules, 298.15 K, ±0.7 kcal/mol)

{"reaction": "NS(=O)(=O)c1ccoc1 + chlorine, ClCl = NS(=O)(=O)c1ccoc1Cl + hydrogen chloride, Cl", "type": "chlorination of the aromatic ring", "heat_of_reaction_kcal_per_mol": -24.4, "gibbs_energy_of_reaction_kcal_per_mol": -23.5, "log10_k": 17.2}
{"reaction": "NS(=O)(=O)c1ccoc1 + nitric acid, O[N+](=O)[O-] = NS(=O)(=O)c1coc([N+](=O)[O-])c1 + water, O", "type": "nitration of the aromatic ring with nitric acid", "heat_of_reaction_kcal_per_mol": -22.8, "gibbs_energy_of_reaction_kcal_per_mol": -21.4, "log10_k": 15.7}
{"reaction": "NS(=O)(=O)c1ccoc1 + chlorine, ClCl = NS(=O)(=O)c1cocc1Cl + hydrogen chloride, Cl", "type": "chlorination of the aromatic ring", "heat_of_reaction_kcal_per_mol": -24.6, "gibbs_energy_of_reaction_kcal_per_mol": -23.7, "log10_k": 17.4}
{"reaction": "NS(=O)(=O)c1ccoc1 + nitric acid, O[N+](=O)[O-] = NS(=O)(=O)c1cocc1[N+](=O)[O-] + water, O", "type": "nitration of the aromatic ring with nitric acid", "heat_of_reaction_kcal_per_mol": -24.4, "gibbs_energy_of_reaction_kcal_per_mol": -22.2, "log10_k": 16.2}